## Heats of reaction (computed, isolated molecules, 298.15 K, machine-learned potential, ±0.03 eV)

reaction: type; heat of reaction (eV); ΔG (eV)
- CC#CCC(OC(=O)CCl)C(C)=O + Cl = CC#CCC(OC(C)=O)C(C)=O + ClCl: reverse of the chlorination of a saturated carbon; 0.959; 0.917
- CC#CCC(C)OC(C)=O + CC=O = CC#CCC(OC(C)=O)C(C)=O + C: reverse of the exchange of groups with methane; -0.294; -0.193
- CC#CCC(OC(C)=O)C(C)=NC + O = CC#CCC(OC(C)=O)C(C)=O + CN: reverse of the imine formation with methylamine; 0.025; -0.011
- CC=CCC(OC(C)=O)C(C)=O = CC#CCC(OC(C)=O)C(C)=O + [H][H]: reverse of the hydrogenation of the C#C bond to C=C; 1.660; 1.240
- CC(=O)CC(C)O + CC(=O)O = CC(=O)CC(C)OC(C)=O + O: reverse of the hydrolysis of the C(=O)-O bond; -0.057; 0.021
- CN=C(C)CC(C)OC(C)=O + O = CC(=O)CC(C)OC(C)=O + CN: reverse of the imine formation with methylamine; 0.066; 0.002
- CC(=O)OC(C)CC(C)=NO + O = CC(=O)CC(C)OC(C)=O + NO: reverse of the oxime formation; 0.484; 0.430
- CC(=O)OC(C)CC(C)(O)C#N = CC(=O)CC(C)OC(C)=O + C#N: reverse of the addition of hydrogen cyanide to the carbonyl group; 0.514; -0.003
- COC(C)(O)CCC(OC(C)=O)P(C)C = CC(=O)CCC(OC(C)=O)P(C)C + CO: reverse of the addition of methanol to the carbonyl group; 0.288; -0.273
- CC(C)=O + CCC(OC(C)=O)P(C)C = CC(=O)CCC(OC(C)=O)P(C)C + C: reverse of the exchange of groups with methane; -0.180; -0.015
- CN=C(C)CCC(OC(C)=O)P(C)C + O = CC(=O)CCC(OC(C)=O)P(C)C + CN: reverse of the imine formation with methylamine; -0.088; -0.084
- CC(=O)OC(CCC(C)=NO)P(C)C + O = CC(=O)CCC(OC(C)=O)P(C)C + NO: reverse of the oxime formation; 0.385; 0.346
- CC(=O)NC(C[Si](C)(C)C)OC(=O)CCl + Cl = CC(=O)NC(C[Si](C)(C)C)OC(C)=O + ClCl: reverse of the chlorination of a saturated carbon; 0.962; 0.915
- CC(=O)NC(OC(C)=O)C(Cl)[Si](C)(C)C + Cl = CC(=O)NC(C[Si](C)(C)C)OC(C)=O + ClCl: reverse of the chlorination of a saturated carbon; 1.246; 1.226
- CC(=O)NC(O)C[Si](C)(C)C + CC(=O)O = CC(=O)NC(C[Si](C)(C)C)OC(C)=O + O: reverse of the hydrolysis of the C(=O)-O bond; -0.022; 0.052
- CC(=O)O + CC(=O)OC(N)C[Si](C)(C)C = CC(=O)NC(C[Si](C)(C)C)OC(C)=O + O: reverse of the hydrolysis of the C(=O)-N bond; -0.089; -0.020